## Geometry of COc1ccc(C2CCC2)[nH]1, C9H13NO (computed, isolated molecules, Å, at the energy minimum)

24
COc1ccc(C2CCC2)[nH]1
C 0.3063 -0.0079 0.5861
H 1.2870 3.7366 -2.0659
H -2.3992 -0.6273 0.5634
C -1.9159 -2.6199 1.3299
C -0.3924 -1.0931 1.3083
C -1.9391 -1.0808 1.4423
H 0.0553 -1.1857 2.2981
H 0.2345 -3.2398 0.9159
H 2.3784 2.4742 -0.1480
C 1.6295 1.7041 -0.1214
H 2.4793 2.5675 -2.6830
C 1.3247 0.8243 0.9678
H -2.3630 -0.6278 2.3357
C 1.4372 2.8865 -2.7329
N -0.0261 0.3358 -0.7133
H 1.8078 0.8083 1.9299
H -2.7095 -3.1019 0.7647
H -0.6098 -2.4298 -0.4149
H 1.1849 3.1653 -3.7499
H -1.8461 -3.0841 2.3122
C 0.7684 1.3603 -1.1308
O 0.5722 1.8202 -2.3843
C -0.5256 -2.5017 0.6702
H -0.7388 -0.0834 -1.2802

Rotational constants (GHz): 3.109, 0.551, 0.506